## Reaction thermochemistry (calculated, isolated molecules, 298.15 K, ±0.02 eV)

{"reaction": "C1CC2CCC2CCO1 + hydrogen, [H][H] → C1CCCCOCCC1", "heat_of_reaction_ev": -1.147}
{"reaction": "C1CC2CCC2CCO1 + chlorine, ClCl → ClC1CC2CCC2CCO1 + hydrogen chloride, Cl", "heat_of_reaction_ev": -1.481}
{"reaction": "C1CC2CCC2CCO1 + chlorine, ClCl → ClC1COCCC2CCC12 + hydrogen chloride, Cl", "heat_of_reaction_ev": -1.365}
{"reaction": "C1CC2CCC2CCO1 + hydrogen, [H][H] → CC1CCOCCC1C", "heat_of_reaction_ev": -1.405}
{"reaction": "C1CC2CCC2CN1 + hydrogen, [H][H] → CC1CCNCC1C", "heat_of_reaction_ev": -1.661}
{"reaction": "C1CC2CCC2CN1 + chlorine, ClCl → ClC1CC2CNCCC12 + hydrogen chloride, Cl", "heat_of_reaction_ev": -1.452}
{"reaction": "C1CC2CCC2CN1 + hydrogen, [H][H] → CCC1CCCNC1", "heat_of_reaction_ev": -1.569}
{"reaction": "C1CC2CCC2CN1 + chlorine, ClCl → ClC1CNCC2CCC12 + hydrogen chloride, Cl", "heat_of_reaction_ev": -1.434}
{"reaction": "C1CC2CCC2CS1 + hydrogen peroxide, OO → O=S1CCC2CCC2C1 + water, O", "heat_of_reaction_ev": -2.271}
{"reaction": "C1CC2CCC2CS1 + chlorine, ClCl → ClC1CC2CSCCC12 + hydrogen chloride, Cl", "heat_of_reaction_ev": -1.412}
{"reaction": "C1CC2CCC2CS1 + chlorine, ClCl → ClC1SCCC2CCC21 + hydrogen chloride, Cl", "heat_of_reaction_ev": -1.305}
{"reaction": "C1CC2CCC2CS1 + hydrogen, [H][H] → CCC1CCCSC1", "heat_of_reaction_ev": -1.523}
{"reaction": "C1CC2CCC2NCO1 + hydrogen, [H][H] → CCC1CCCOCN1", "heat_of_reaction_ev": -1.405}
{"reaction": "C1CC2CCC2NCO1 + chlorine, ClCl → ClC1NC2CCC2CCO1 + hydrogen chloride, Cl", "heat_of_reaction_ev": -1.462}
{"reaction": "C1CC2CCC2NCO1 + hydrogen, [H][H] → C1CCCOCNCC1", "heat_of_reaction_ev": -1.087}
{"reaction": "C1CC2CCC2NCO1 + chlorine, ClCl → ClC1COCNC2CCC12 + hydrogen chloride, Cl", "heat_of_reaction_ev": -1.311}
{"reaction": "C1CC2CCC2O1 + hydrogen, [H][H] → CCC1CCCO1", "heat_of_reaction_ev": -1.520}
{"reaction": "C1CC2CCC2O1 + chlorine, ClCl → ClC1COC2CCC12 + hydrogen chloride, Cl", "heat_of_reaction_ev": -1.388}
{"reaction": "C1CC2CCC2O1 + hydrogen, [H][H] → CCC1CCOC1", "heat_of_reaction_ev": -1.389}
{"reaction": "C1CC2CCC2O1 + chlorine, ClCl → ClC1CC2CCC2O1 + hydrogen chloride, Cl", "heat_of_reaction_ev": -1.559}
{"reaction": "C1CC2CCC2S1 + hydrogen, [H][H] → CCC1CCSC1", "heat_of_reaction_ev": -1.392}
{"reaction": "C1CC2CCC2S1 + chlorine, ClCl → ClC1CC2SCCC12 + hydrogen chloride, Cl", "heat_of_reaction_ev": -1.369}
{"reaction": "C1CC2CCC2S1 + hydrogen peroxide, OO → O=S1CCC2CCC21 + water, O", "heat_of_reaction_ev": -2.209}
{"reaction": "C1CC2CCC2S1 + chlorine, ClCl → ClC12CCSC1CC2 + hydrogen chloride, Cl", "heat_of_reaction_ev": -1.404}